Enthalpies of homolysis, computed (isolated molecules, 298.15 K, ±0.019 eV)

O=C1CC(C2CCC2)N1:

bond,radicals formed,enthalpy of homolysis (eV)
N-H,O=C1CC(C2CCC2)[N]1 + [H],4.699
C-H,O=C1[CH]C(C2CCC2)N1 + [H],4.378
C-H,O=C1CC(C2C[CH]C2)N1 + [H],4.345
C-H,O=C1CC(C2[CH]CC2)N1 + [H],4.334
C-H,O=C1CC([C]2CCC2)N1 + [H],4.275
C-H,O=C1C[C](C2CCC2)N1 + [H],4.196
C-C,O=C1C[CH]N1 + [CH]1CCC1,3.937

O=C1CC(C2CO2)N1:

bond,radicals formed,enthalpy of homolysis (eV)
N-H,O=C1CC(C2CO2)[N]1 + [H],4.746
C-H,O=C1CC(C2[CH]O2)N1 + [H],4.532
C-H,O=C1CC([C]2CO2)N1 + [H],4.474
C-H,O=C1[CH]C(C2CO2)N1 + [H],4.412
C-H,O=C1C[C](C2CO2)N1 + [H],4.180
C-C,O=C1C[CH]N1 + [CH]1CO1,4.149

O=C1CC(CCl)N1:

bond,radicals formed,enthalpy of homolysis (eV)
N-H,O=C1CC(CCl)[N]1 + [H],4.759
C-H,O=C1[CH]C(CCl)N1 + [H],4.407
C-H,O=C1CC([CH]Cl)N1 + [H],4.255
C-H,O=C1C[C](CCl)N1 + [H],4.138
C-C,O=C1C[CH]N1 + [CH2]Cl,3.828
C-Cl,[CH2]C1CC(=O)N1 + [Cl],3.656

O=C1CC(CF)N1:

bond,radicals formed,enthalpy of homolysis (eV)
C-F,[CH2]C1CC(=O)N1 + [F],4.855
N-H,O=C1CC(CF)[N]1 + [H],4.766
C-H,O=C1[CH]C(CF)N1 + [H],4.411
C-H,O=C1CC([CH]F)N1 + [H],4.349
C-H,O=C1C[C](CF)N1 + [H],4.214
C-C,O=C1C[CH]N1 + [CH2]F,3.950

O=C1CC(CO)N1:

bond,radicals formed,enthalpy of homolysis (eV)
N-H,O=C1CC(CO)[N]1 + [H],4.704
O-H,[O]CC1CC(=O)N1 + [H],4.615
C-H,O=C1[CH]C(CO)N1 + [H],4.385
C-H,O=C1C[C](CO)N1 + [H],4.256
C-O,[CH2]C1CC(=O)N1 + [OH],4.097
C-H,O=C1CC([CH]O)N1 + [H],4.072
C-C,O=C1C[CH]N1 + [CH2]O,3.776

O=C1CC(Cl)N1:

bond,radicals formed,enthalpy of homolysis (eV)
N-H,O=C1CC(Cl)[N]1 + [H],4.857
C-H,O=C1[CH]C(Cl)N1 + [H],4.399
C-H,O=C1C[C](Cl)N1 + [H],4.231
C-Cl,O=C1C[CH]N1 + [Cl],3.644

O=C1CC(F)N1:

bond,radicals formed,enthalpy of homolysis (eV)
C-F,O=C1C[CH]N1 + [F],5.059
N-H,O=C1CC(F)[N]1 + [H],4.906
C-H,O=C1[CH]C(F)N1 + [H],4.435
C-H,O=C1C[C](F)N1 + [H],4.405

O=C1CC(O)N1:

bond,radicals formed,enthalpy of homolysis (eV)
N-H,O=C1CC(O)[N]1 + [H],4.809
O-H,[O]C1CC(=O)N1 + [H],4.587
C-H,O=C1[CH]C(O)N1 + [H],4.380
C-O,O=C1C[CH]N1 + [OH],4.293
C-H,O=C1C[C](O)N1 + [H],4.264